Calculated conformers (isolated molecules, atoms numbered as in the SMILES, hydrogens last, from a machine-learned potential, ±0.1 kcal/mol)

CO[C@@H](NC(=O)c1ccccc1)c1ccc2c(c1)[C@@H](SC)SCC2

conformer: shape | relative energy (kcal/mol)
1: C1-O2-C3-N4 69°; O2-C3-N4-C5 -107°; C3-N4-C5-O6 7°; N4-C5-C7-C8 24°; O2-C3-C13-C14 0° | 0.00
2: C1-O2-C3-N4 69°; O2-C3-N4-C5 -103°; C3-N4-C5-O6 4°; N4-C5-C7-C8 -155°; O2-C3-C13-C14 9° | 0.20
3: C1-O2-C3-N4 69°; O2-C3-N4-C5 -105°; C3-N4-C5-O6 9°; N4-C5-C7-C8 30°; O2-C3-C13-C14 21° | 0.24
4: C1-O2-C3-N4 68°; O2-C3-N4-C5 -102°; C3-N4-C5-O6 1°; N4-C5-C7-C8 24°; O2-C3-C13-C14 -172° | 1.25
5: C1-O2-C3-N4 68°; O2-C3-N4-C5 -104°; C3-N4-C5-O6 8°; N4-C5-C7-C8 29°; O2-C3-C13-C14 15° | 2.24

C[S@@](=O)[C@@](O)(C#N)CO

1: C1-S2-C4-O5 -45°; S2-C4-O5-H13 -89°; S2-C4-C8-O9 79°; C4-C8-O9-H16 -65°; hydrogen bond O5-H···O9 2.02 Å; hydrogen bond O9-H···O3 1.95 Å | 0.00
2: C1-S2-C4-O5 -74°; S2-C4-O5-H13 -30°; S2-C4-C8-O9 -65°; C4-C8-O9-H16 -74°; hydrogen bond O5-H···O3 1.88 Å | 1.81
3: C1-S2-C4-O5 -92°; S2-C4-O5-H13 -10°; S2-C4-C8-O9 52°; C4-C8-O9-H16 61°; hydrogen bond O5-H···O3 1.74 Å | 2.31
4: C1-S2-C4-O5 -73°; S2-C4-O5-H13 -32°; S2-C4-C8-O9 -67°; C4-C8-O9-H16 80°; hydrogen bond O5-H···O3 1.93 Å | 2.77
5: C1-S2-C4-O5 -147°; S2-C4-O5-H13 35°; S2-C4-C8-O9 -62°; C4-C8-O9-H16 -171°; hydrogen bond O5-H···O3 1.95 Å | 3.55